# Computed reaction energies (gas phase, 298.15 K, ±0.02 eV)

reaction: type | ΔH (eV) | Gibbs energy of reaction (eV) | log10 K
NCSCCO + chlorine, ClCl -> NCSCC(O)Cl + hydrogen chloride, Cl: chlorination of a saturated carbon | -1.495 | -1.457 | 24.6
NCSCCO + methane, C -> ethanol, CCO + CSCN: exchange of groups with methane | 0.286 | 0.139 | -2.4
NCSCN + chlorine, ClCl -> NCSC(N)Cl + hydrogen chloride, Cl: chlorination of a saturated carbon | -1.351 | -1.337 | 22.6
NCSCN + hydrogen peroxide, OO -> NCS(=O)CN + water, O: oxidation of the sulfur atom with hydrogen peroxide | -2.257 | -2.222 | 37.6